# Electron affinities of radicals (computed, isolated molecules, 298.15 K, from a machine-learned potential, ±2 kJ/mol)

radical              anion                 electron affinity (kJ/mol)
COC(=O)[C]1C2C=CC12  COC(=O)[C-]1C2C=CC12  165